Vibrations, computed (gas phase, harmonic)

O[C@H](c1nnc2c(n1)CCCC2)[C@@H]1CC[C@@H](F)C1, C13H18FN3O:

Frequencies (harmonic, cm-1): 20, 33, 45, 70, 93, 108, 155, 187, 225, 239, 268, 300, 339, 351, 385, 405, 412, 430, 453, 472, 509, 575, 607, 622, 654, 669, 730, 744, 771, 818, 822, 847, 852, 880, 883, 911, 934, 945, 957, 974, 998, 1006, 1028, 1050, 1080, 1085, 1102, 1103, 1114, 1145, 1154, 1189, 1199, 1218, 1221, 1243, 1260, 1274, 1282, 1298, 1311, 1316, 1327, 1341, 1344, 1349, 1370, 1372, 1376, 1381, 1386, 1392, 1416, 1423, 1470, 1472, 1478, 1481, 1485, 1500, 1502, 1507, 1576, 1588, 3013, 3028, 3032, 3036, 3040, 3059, 3062, 3065, 3085, 3096, 3097, 3099, 3102, 3106, 3109, 3123, 3127, 3706
Zero-point energy: 191.4 kcal/mol
Entropy at 298.15 K (vibrations below 60 cm^-1 counted as 60): 527.9 J/(mol K)
Rotational constants (GHz): 0.960, 0.204, 0.188

C/C(=C/CN)C1CCC1, C8H15N:

Frequencies (harmonic, cm-1): 34, 48, 128, 160, 198, 216, 251, 283, 312, 398, 480, 537, 563, 600, 740, 791, 827, 861, 893, 916, 939, 954, 959, 1020, 1031, 1035, 1058, 1070, 1130, 1152, 1174, 1203, 1241, 1249, 1257, 1260, 1276, 1285, 1316, 1347, 1400, 1417, 1428, 1483, 1488, 1494, 1502, 1517, 1520, 1654, 1716, 3019, 3028, 3053, 3058, 3065, 3069, 3078, 3087, 3114, 3120, 3125, 3135, 3142, 3500, 3590
Zero-point energy: 137.2 kcal/mol
Entropy at 298.15 K (vibrations below 60 cm^-1 counted as 60): 413.2 J/(mol K)
Rotational constants (GHz): 2.674, 0.888, 0.771

C/C(=C\CN)C1CCC1, C8H15N:

Frequencies (harmonic, cm-1): 49, 74, 96, 137, 159, 186, 248, 303, 325, 392, 412, 514, 557, 630, 748, 794, 840, 867, 908, 917, 928, 940, 962, 986, 1027, 1046, 1072, 1093, 1109, 1141, 1171, 1201, 1238, 1253, 1258, 1263, 1277, 1286, 1338, 1374, 1389, 1402, 1424, 1483, 1488, 1491, 1494, 1507, 1517, 1664, 1722, 3017, 3030, 3049, 3053, 3062, 3070, 3084, 3107, 3114, 3119, 3131, 3135, 3147, 3492, 3576
Zero-point energy: 137.1 kcal/mol
Entropy at 298.15 K (vibrations below 60 cm^-1 counted as 60): 418.3 J/(mol K)
Rotational constants (GHz): 2.890, 0.851, 0.735